Bond dissociation enthalpies of CC(=O)CC(=O)C(F)F (computed, gas phase, 298.15 K, machine-learned potential, ±2 kJ/mol)

| bond | radicals formed | bond dissociation enthalpy (kJ/mol) |
| --- | --- | --- |
| C-F | CC(=O)CC(=O)[CH]F + [F] | 450.3 |
| C-H | [CH2]C(=O)CC(=O)C(F)F + [H] | 403.9 |
| C-H | CC(=O)CC(=O)[C](F)F + [H] | 392.3 |
| C-H | CC(=O)[CH]C(=O)C(F)F + [H] | 383.0 |
| C-C | [CH3] + O=[C]CC(=O)C(F)F | 361.6 |
| C-C | CC(=O)C[C]=O + F[CH]F | 344.0 |
| C-C | [CH2]C(C)=O + O=[C]C(F)F | 335.1 |
| C-C | C[C]=O + [CH2]C(=O)C(F)F | 315.6 |